Calculated reaction energies (isolated molecules, 298.15 K, ±0.8 kcal/mol)

| reaction | type | heat of reaction (kcal/mol) | Gibbs energy of reaction (kcal/mol) |
| --- | --- | --- | --- |
| Cc1ccccc1 + O=CNC(S)CO = O=C(NC(S)CO)c1ccccc1 + C | reverse of the exchange of groups with methane | -8.7 | -5.6 |
| O=CC(S)NC(=O)c1ccccc1 + [H][H] = O=C(NC(S)CO)c1ccccc1 | reverse of the loss of hydrogen from the alcohol | -18.1 | -8.7 |
| NC(S)NC(=O)c1ccccc1 + 2 O = O=C(NC(S)[N+](=O)[O-])c1ccccc1 + 3 [H][H] | reverse of the reduction of the nitro group with hydrogen | 109.7 | 106.3 |
| O=C(NC(S)[N+](=O)[O-])c1ccccc1Cl + Cl = O=C(NC(S)[N+](=O)[O-])c1ccccc1 + ClCl | reverse of the chlorination of the aromatic ring | 26.3 | 25.4 |